Conformers (calculated, isolated molecules, atoms numbered as in the SMILES, hydrogens last, machine-learned potential, ±0.4 kJ/mol)

**COCCOCCC(C)=O**

| conformer | shape | relative energy (kJ/mol) |
| --- | --- | --- |
| 1 | C1-O2-C3-C4 -178°; O2-C3-C4-O5 72°; C3-C4-O5-C6 -176°; C4-O5-C6-C7 -177°; O5-C6-C7-C8 62° | 0.0 |
| 2 | C1-O2-C3-C4 -176°; O2-C3-C4-O5 79°; C3-C4-O5-C6 -78°; C4-O5-C6-C7 179°; O5-C6-C7-C8 -62° | 0.8 |
| 3 | C1-O2-C3-C4 -177°; O2-C3-C4-O5 73°; C3-C4-O5-C6 -177°; C4-O5-C6-C7 180°; O5-C6-C7-C8 180° | 1.7 |
| 4 | C1-O2-C3-C4 179°; O2-C3-C4-O5 -72°; C3-C4-O5-C6 87°; C4-O5-C6-C7 174°; O5-C6-C7-C8 -179° | 3.3 |
| 5 | C1-O2-C3-C4 -178°; O2-C3-C4-O5 -73°; C3-C4-O5-C6 82°; C4-O5-C6-C7 171°; O5-C6-C7-C8 -57° | 3.6 |

**COCCOCOC**

| conformer | shape | relative energy (kJ/mol) |
| --- | --- | --- |
| 1 | C1-O2-C3-C4 -175°; O2-C3-C4-O5 72°; C3-C4-O5-C6 -169°; C4-O5-C6-O7 65°; O5-C6-O7-C8 61° | 0.0 |
| 2 | C1-O2-C3-C4 180°; O2-C3-C4-O5 -179°; C3-C4-O5-C6 -178°; C4-O5-C6-O7 68°; O5-C6-O7-C8 68° | 1.6 |
| 3 | C1-O2-C3-C4 176°; O2-C3-C4-O5 -62°; C3-C4-O5-C6 -79°; C4-O5-C6-O7 75°; O5-C6-O7-C8 63° | 3.0 |
| 4 | C1-O2-C3-C4 -70°; O2-C3-C4-O5 -65°; C3-C4-O5-C6 141°; C4-O5-C6-O7 -68°; O5-C6-O7-C8 -66° | 3.0 |
| 5 | C1-O2-C3-C4 180°; O2-C3-C4-O5 171°; C3-C4-O5-C6 92°; C4-O5-C6-O7 -72°; O5-C6-O7-C8 -67° | 3.7 |

**COCCOCOC(C)=O**

| conformer | shape | relative energy (kJ/mol) |
| --- | --- | --- |
| 1 | C1-O2-C3-C4 -176°; O2-C3-C4-O5 73°; C3-C4-O5-C6 -169°; C4-O5-C6-O7 -70°; O5-C6-O7-C8 -179° | 0.0 |
| 2 | C1-O2-C3-C4 -180°; O2-C3-C4-O5 62°; C3-C4-O5-C6 68°; C4-O5-C6-O7 73°; O5-C6-O7-C8 -102° | 0.1 |
| 3 | C1-O2-C3-C4 -179°; O2-C3-C4-O5 -179°; C3-C4-O5-C6 177°; C4-O5-C6-O7 72°; O5-C6-O7-C8 -179° | 0.3 |
| 4 | C1-O2-C3-C4 179°; O2-C3-C4-O5 -83°; C3-C4-O5-C6 66°; C4-O5-C6-O7 66°; O5-C6-O7-C8 -171° | 1.4 |
| 5 | C1-O2-C3-C4 -176°; O2-C3-C4-O5 74°; C3-C4-O5-C6 180°; C4-O5-C6-O7 72°; O5-C6-O7-C8 179° | 2.0 |

**COCCOCS(C)(=O)=O**

| conformer | shape | relative energy (kJ/mol) |
| --- | --- | --- |
| 1 | C1-O2-C3-C4 -178°; O2-C3-C4-O5 70°; C3-C4-O5-C6 -88°; C4-O5-C6-S7 -89°; O5-C6-S7-C8 -59° | 0.0 |
| 2 | C1-O2-C3-C4 -171°; O2-C3-C4-O5 79°; C3-C4-O5-C6 -66°; C4-O5-C6-S7 115°; O5-C6-S7-C8 59° | 1.1 |
| 3 | C1-O2-C3-C4 -179°; O2-C3-C4-O5 69°; C3-C4-O5-C6 -162°; C4-O5-C6-S7 79°; O5-C6-S7-C8 44° | 1.4 |
| 4 | C1-O2-C3-C4 179°; O2-C3-C4-O5 175°; C3-C4-O5-C6 -179°; C4-O5-C6-S7 -89°; O5-C6-S7-C8 -60° | 6.2 |
| 5 | C1-O2-C3-C4 -177°; O2-C3-C4-O5 72°; C3-C4-O5-C6 -172°; C4-O5-C6-S7 -175°; O5-C6-S7-C8 -54° | 12.3 |

**COCCOCSC**

| conformer | shape | relative energy (kJ/mol) |
| --- | --- | --- |
| 1 | C1-O2-C3-C4 -175°; O2-C3-C4-O5 72°; C3-C4-O5-C6 -166°; C4-O5-C6-S7 68°; O5-C6-S7-C8 56° | 0.0 |
| 2 | C1-O2-C3-C4 82°; O2-C3-C4-O5 -74°; C3-C4-O5-C6 180°; C4-O5-C6-S7 71°; O5-C6-S7-C8 64° | 3.3 |
| 3 | C1-O2-C3-C4 72°; O2-C3-C4-O5 70°; C3-C4-O5-C6 -79°; C4-O5-C6-S7 -66°; O5-C6-S7-C8 -63° | 3.9 |
| 4 | C1-O2-C3-C4 -178°; O2-C3-C4-O5 -179°; C3-C4-O5-C6 88°; C4-O5-C6-S7 75°; O5-C6-S7-C8 64° | 6.2 |
| 5 | C1-O2-C3-C4 -73°; O2-C3-C4-O5 -64°; C3-C4-O5-C6 179°; C4-O5-C6-S7 71°; O5-C6-S7-C8 66° | 6.8 |

**COCCOC[SiH3]**

| conformer | shape | relative energy (kJ/mol) |
| --- | --- | --- |
| 1 | C1-O2-C3-C4 -180°; O2-C3-C4-O5 -180°; C3-C4-O5-C6 -180°; C4-O5-C6-Si7 -180° | 0.0 |
| 2 | C1-O2-C3-C4 176°; O2-C3-C4-O5 -74°; C3-C4-O5-C6 175°; C4-O5-C6-Si7 178° | 0.9 |
| 3 | C1-O2-C3-C4 -180°; O2-C3-C4-O5 71°; C3-C4-O5-C6 -88°; C4-O5-C6-Si7 179° | 1.1 |
| 4 | C1-O2-C3-C4 -85°; O2-C3-C4-O5 74°; C3-C4-O5-C6 -179°; C4-O5-C6-Si7 -179° | 1.5 |
| 5 | C1-O2-C3-C4 -179°; O2-C3-C4-O5 -177°; C3-C4-O5-C6 84°; C4-O5-C6-Si7 -179° | 5.1 |